## Reaction thermochemistry (calculated, gas phase, 298.15 K, ±0.04 eV)

reaction: type; ΔH (eV)
- CC(=O)NCC(O)CCc1ccc(Cl)cc1 + hydrogen chloride, Cl → CC(=O)NCC(O)CCc1ccccc1 + chlorine, ClCl: reverse of the chlorination of the aromatic ring; 1.263
- CC(=O)NCC(O)CCc1ccccc1Cl + hydrogen chloride, Cl → CC(=O)NCC(O)CCc1ccccc1 + chlorine, ClCl: reverse of the chlorination of the aromatic ring; 1.217
- CC(=O)NCC(O)CC(Cl)c1ccccc1 + hydrogen chloride, Cl → CC(=O)NCC(O)CCc1ccccc1 + chlorine, ClCl: reverse of the chlorination of a saturated carbon; 1.274
- CC(=O)NCC=CCc1ccccc1 + water, O → CC(=O)NCC(O)CCc1ccccc1: reverse of the loss of water; -0.649